Relaxed molecules: computed positions (Å); atoms in the order of the SMILES, hydrogens last

Cc1ccc([C@H]2CCC=C2[C@H]2CO2)cc1

C1: at (-0.042, -1.679, -4.117)
C2: at (0.054, -1.257, -2.677)
C3: at (-0.027, 0.083, -2.309)
C4: at (0.075, 0.473, -0.977)
C5: at (0.268, -0.471, 0.030)
C6: at (0.441, -0.074, 1.482)
C7: at (1.886, 0.397, 1.787)
C8: at (1.845, 1.930, 1.670)
C9: at (0.401, 2.234, 1.961)
C10: at (-0.368, 1.144, 1.868)
C11: at (-1.823, 1.118, 2.074)
C12: at (-2.692, 0.113, 1.454)
O13: at (-2.342, 0.012, 2.834)
C14: at (0.343, -1.815, -0.337)
C15: at (0.238, -2.202, -1.667)
H16: at (-0.748, -2.499, -4.240)
H17: at (-0.371, -0.852, -4.743)
H18: at (0.925, -2.017, -4.489)
H19: at (-0.180, 0.835, -3.074)
H20: at (-0.006, 1.521, -0.718)
H21: at (0.173, -0.932, 2.101)
H22: at (2.616, -0.069, 1.128)
H23: at (2.131, 0.128, 2.815)
H24: at (2.115, 2.267, 0.665)
H25: at (2.530, 2.417, 2.364)
H26: at (0.031, 3.225, 2.191)
H27: at (-2.271, 2.070, 2.340)
H28: at (-2.254, -0.641, 0.813)
H29: at (-3.728, 0.362, 1.263)
H30: at (0.482, -2.566, 0.430)
H31: at (0.297, -3.253, -1.924)

C=C/C=N\OC(=O)CCCl

C1: at (-0.793, 0.897, 3.984)
C2: at (-0.426, 0.890, 2.698)
C3: at (-0.641, -0.291, 1.879)
N4: at (-0.354, -0.463, 0.640)
O5: at (0.242, 0.704, 0.111)
C6: at (0.572, 0.591, -1.211)
O7: at (1.081, 1.542, -1.732)
C8: at (0.272, -0.708, -1.907)
C9: at (0.710, -0.628, -3.354)
Cl10: at (0.355, -2.174, -4.172)
H11: at (-1.255, 0.031, 4.440)
H12: at (-0.641, 1.765, 4.607)
H13: at (0.035, 1.750, 2.239)
H14: at (-1.101, -1.162, 2.331)
H15: at (0.777, -1.520, -1.387)
H16: at (-0.792, -0.923, -1.830)
H17: at (0.181, 0.152, -3.891)
H18: at (1.777, -0.453, -3.442)

O=C(O)N([C@H]1CO1)[C@@H]1CO1

O1: at (-0.980, 1.602, -1.715)
C2: at (0.035, 1.265, -1.158)
O3: at (1.228, 1.854, -1.388)
N4: at (0.129, 0.278, -0.208)
C5: at (1.397, -0.238, 0.194)
C6: at (1.499, -1.365, 1.108)
O7: at (1.755, -1.522, -0.304)
C8: at (-1.029, -0.520, 0.036)
C9: at (-2.266, 0.122, 0.446)
O10: at (-1.448, -0.584, 1.391)
H11: at (1.048, 2.526, -2.054)
H12: at (2.178, 0.502, 0.153)
H13: at (0.601, -1.845, 1.468)
H14: at (2.373, -1.449, 1.741)
H15: at (-1.042, -1.472, -0.478)
H16: at (-3.209, -0.350, 0.208)
H17: at (-2.269, 1.196, 0.560)

C=CCCO/C=C\C#N

C1: at (0.417, -2.971, 0.931)
C2: at (0.630, -1.676, 0.706)
C3: at (-0.093, -0.878, -0.334)
C4: at (-1.004, 0.143, 0.329)
O5: at (-1.600, 1.027, -0.631)
C6: at (-0.902, 2.056, -1.101)
C7: at (0.340, 2.504, -0.831)
C8: at (1.303, 1.953, 0.058)
N9: at (2.123, 1.534, 0.764)
H10: at (0.956, -3.503, 1.701)
H11: at (-0.296, -3.534, 0.341)
H12: at (1.353, -1.133, 1.304)
H13: at (0.628, -0.358, -0.967)
H14: at (-0.692, -1.529, -0.973)
H15: at (-1.846, -0.354, 0.802)
H16: at (-0.476, 0.721, 1.086)
H17: at (-1.489, 2.608, -1.822)
H18: at (0.650, 3.390, -1.363)